# Calculated vibrations (isolated molecules, harmonic)

## CN(C(N)=O)[C@H]1[C@H](CO)CC[C@@]1([N+](=O)[O-])C(F)(F)F, C9H14F3N3O4

Frequencies (harmonic, cm-1): 29, 59, 61, 81, 91, 106, 120, 146, 168, 183, 188, 220, 233, 244, 248, 268, 291, 323, 334, 362, 387, 402, 443, 499, 514, 526, 539, 553, 588, 597, 632, 653, 662, 734, 758, 783, 792, 859, 862, 906, 924, 959, 985, 1005, 1047, 1058, 1103, 1119, 1126, 1146, 1154, 1166, 1180, 1201, 1218, 1228, 1253, 1267, 1279, 1307, 1324, 1326, 1336, 1363, 1369, 1381, 1408, 1422, 1448, 1456, 1472, 1487, 1503, 1516, 1524, 1528, 1616, 1654, 1756, 3011, 3036, 3054, 3069, 3073, 3079, 3125, 3127, 3132, 3160, 3170, 3559, 3687, 3867
Zero-point energy: 160.4 kcal/mol
Entropy at 298.15 K (vibrations below 60 cm^-1 counted as 60): 575.8 J/(mol K)
Rotational constants (GHz): 0.450, 0.410, 0.314

## C[Si](C)(C)Oc1ccc(CN)nn1, C8H15N3OSi

Frequencies (harmonic, cm-1): 30, 49, 54, 82, 113, 138, 144, 159, 171, 191, 199, 224, 235, 256, 281, 339, 389, 402, 456, 543, 599, 618, 648, 683, 701, 702, 720, 772, 780, 782, 803, 854, 867, 873, 875, 876, 924, 991, 1005, 1055, 1074, 1120, 1173, 1198, 1266, 1288, 1289, 1294, 1297, 1346, 1386, 1419, 1452, 1462, 1463, 1463, 1471, 1481, 1496, 1512, 1596, 1642, 1663, 3030, 3031, 3032, 3032, 3076, 3107, 3108, 3115, 3120, 3137, 3138, 3205, 3220, 3504, 3593
Zero-point energy: 142.8 kcal/mol
Entropy at 298.15 K (vibrations below 60 cm^-1 counted as 60): 525.0 J/(mol K)
Rotational constants (GHz): 1.865, 0.326, 0.309

## C=C(C)/C=C/C=N/OC(F)(F)F, C7H8F3NO

Frequencies (harmonic, cm-1): 33, 52, 64, 100, 159, 167, 212, 226, 243, 323, 334, 417, 445, 450, 518, 522, 561, 626, 650, 710, 718, 860, 876, 902, 922, 964, 995, 1006, 1008, 1045, 1069, 1188, 1244, 1253, 1282, 1290, 1324, 1353, 1377, 1418, 1452, 1491, 1506, 1632, 1671, 1684, 3039, 3102, 3137, 3138, 3147, 3150, 3198, 3242
Zero-point energy: 90.8 kcal/mol
Entropy at 298.15 K (vibrations below 60 cm^-1 counted as 60): 460.7 J/(mol K)
Rotational constants (GHz): 3.255, 0.270, 0.261